# Enthalpies of isomers (computed, isolated molecules, 298.15 K)

## C9H14O3 (±0.01 eV)

isomer	relative enthalpy (eV)
COC/C=C/[C@H]1C[C@H]1C(=O)OC	0.000
COC/C=C\[C@H]1C[C@@H]1C(=O)OC	0.035
COC/C=C/[C@H]1C[C@@H]1C(=O)OC	0.011
COC/C=C\[C@H]1C[C@H]1C(=O)OC	0.081

## C14H14O2 (±0.011 eV)

isomer	relative enthalpy (eV)
CC#C[C@H](C=O)/C=C/c1ccc(OC)cc1	0.000
CC#C[C@H](C=O)/C=C\c1ccc(OC)cc1	0.082

## C15H18N4O (±0.04 eV)

isomer	relative enthalpy (eV)
CN(CCCO)c1cc(/C=C/c2cccnc2)cnn1	2.405
CC(=O)Nc1cnc(C#C/C=C\[C@H]2CCCNC2)cn1	2.283
O=C(Cc1nnc[nH]1)Nc1ccc2c(c1)CCCCC2	0.000
Nc1occc1NC/C=C\c1cccc2c1CNCN2	2.091
CC(C)(C)c1ccccc1CNC(=O)c1nccnn1	1.466

## C14H27N2PS (±0.012 eV)

isomer	relative enthalpy (eV)
CS[C@H]1CC[C@H]2[C@@H](C1)C[C@@](NN)(P(C)C)[C@@H]1C[C@H]21	0.000
CS[C@H]1CC[C@@H]2[C@H](C1)C[C@](NN)(P(C)C)[C@H]1C[C@@H]21	0.237
CS[C@H]1CC[C@@H]2[C@H](C1)C[C@](NN)(P(C)C)[C@@H]1C[C@H]21	0.252
CS[C@H]1CC[C@H]2[C@H](C1)C[C@](NN)(P(C)C)[C@@H]1C[C@H]21	0.024

## C18H28F3N (±0.014 eV)

isomer	relative enthalpy (eV)
FC(F)(F)[C@H]1C[C@H]2[C@H]3CCN[C@@H](CCC4CCCC4)[C@H]3C[C@H]21	0.000
FC(F)(F)[C@H]1C[C@H]2[C@H]3CCN[C@@H](CCC4CCCC4)[C@@H]3C[C@@H]21	1.122

## C3H8N2O (±0.013 eV)

isomer	relative enthalpy (eV)
C/C(CN)=N\O	2.216
NC[C@H]1O[C@@H]1N	1.810
O[C@H]1CCNN1	1.764
C/[N+]([O-])=C/CN	2.898
C[C@H](N)C(N)=O	0.000
CNC(=O)CN	0.354
CNCC(N)=O	0.398
CO[N@]1C[C@H]1N	3.650
COC(=N)CN	1.105
CO[C@H]1N[C@H]1N	2.283
C/N=N/COC	2.694
CC(=N)OCN	0.740

## C8H15NO2 (±0.009 eV)

isomer	relative enthalpy (eV)
CN(C)[C@H]1C[C@H](O)CCC1=O	0.118
CN(C)[C@H]1C[C@@H](O)CCC1=O	0.000

## C15H25ClF2N2O2S2 (±0.015 eV)

isomer	relative enthalpy (eV)
CS(=O)(=O)C(F)(F)C[C@H]1[C@H]2CNC[C@@H]2[C@@H]2CCCN[C@H]2[C@H]1SCCl	0.448
CS(=O)(=O)C(F)(F)C[C@H]1[C@H]2CNC[C@@H]2[C@@H]2CCCN[C@H]2[C@@H]1SCCl	0.412
CS(=O)(=O)C(F)(F)C[C@H]1[C@H]2CNC[C@H]2[C@H]2CCCN[C@@H]2[C@@H]1SCCl	0.182
CS(=O)(=O)C(F)(F)C[C@H]1[C@H]2CNC[C@@H]2[C@H]2CCCN[C@@H]2[C@@H]1SCCl	0.000